**Calculated electron affinities of radicals (gas phase, 298.15 K, machine-learned potential, ±0.5 kcal/mol)**

radical: anion; electron affinity (kcal/mol)
CSc1ccc([NH])nn1: CSc1ccc([NH-])nn1; 52.1
[O]CC=CC(=O)Cl: O=C(Cl)C=CC[O-]; 63.0
[NH]c1ccc(C(=O)O)o1: [NH-]c1ccc(C(=O)O)o1; 51.1
Nc1ccc(C([O])=O)o1: Nc1ccc(C(=O)[O-])o1; 81.8
[CH2]C(=O)OC=CC(=O)O: [CH2-]C(=O)OC=CC(=O)O; 65.8
CC(=O)OC=CC([O])=O: CC(=O)OC=CC(=O)[O-]; 82.4
[O]N=Cc1ncncn1: [O-]N=Cc1ncncn1; 56.2
[CH2]C(=O)OCC(=N)OC: [CH2-]C(=O)OCC(=N)OC; 48.5
CC([NH])C(F)(F)F: CC([NH-])C(F)(F)F; 33.4
CO[CH]C(=O)OC: CO[CH-]C(=O)OC; 29.7
N#C[CH]C(=O)C1CO1: N#C[CH-]C(=O)C1CO1; 72.6
N#CCC(=O)[C]1CO1: N#CCC(=O)[C-]1CO1; 48.1
N#C[C]1CCC1N: N#C[C-]1CCC1N; 35.5